Interaction energies, calculated (gas phase, molecules kept rigid in the shapes that they have in contact, zero with the same shapes far apart, from a machine-learned potential, ±0.4 kJ/mol)

**CC(=O)[C@@H](C)O and Cl, O···Cl**

distance (Å): energy (kJ/mol)
2.67: -9
2.87: -27
3.07: -31
3.27: -29
3.47: -25
3.77: -18
4.07: -13
4.57: -8
5.07: -5
6.07: -2
7.07: -1
9.07: 0

**OCB(O)O and Fc1ccccc1, B···C**

2.90: -6
3.10: -14
3.30: -16
3.50: -15
3.70: -13
4.00: -9
4.30: -7
4.80: -4
5.30: -2
6.30: -1
7.30: 0
9.30: 0

**NC(=O)C#[N+][O-] and CBr, H···Br**

2.18: -10
2.38: -22
2.58: -25
2.78: -24
2.98: -21
3.28: -16
3.58: -12
4.08: -8
4.58: -5
5.58: -2
6.58: -1
8.58: -1